# Electron affinities of radicals (computed, isolated molecules, 298.15 K, from a machine-learned potential, ±3 kJ/mol)

radical: anion, electron affinity (kJ/mol)
[CH2]S(=O)(=O)c1cc(C=O)cc([N+](=O)[O-])n1: [CH2-]S(=O)(=O)c1cc(C=O)cc([N+](=O)[O-])n1, 297